Geometry, calculated (isolated molecules, Å, at the energy minimum)

16
C6H5F2NO2
F 0.5839 1.4355 -2.7821
C -1.8348 0.4816 3.5654
H 2.4592 0.1364 -1.6122
C 1.4688 -0.2738 -1.4421
H 1.5066 -1.3558 -1.3451
H -1.9475 -1.0004 2.0035
C -1.4198 -0.1177 2.3380
F 1.1145 -0.4701 -3.7201
C -0.0360 -0.3059 0.3517
O -0.5741 -1.2863 -0.0952
O 0.9983 0.3223 -0.2326
N -2.1817 0.9527 4.5649
C -0.4126 0.3762 1.6110
H 0.1424 1.2538 1.9055
H -0.4483 -0.2408 -2.5026
C 0.5811 0.0924 -2.6078
SMILES: N#C/C=C/C(=O)OCC(F)F

16
C6H5F2NO2
C -0.8303 -2.1302 1.2789
H 1.6041 1.0745 -1.3079
C 0.0284 -2.2513 0.2577
H -0.0575 1.1235 -1.9404
H -1.0971 -3.0084 1.8498
F 1.1865 2.4812 0.7653
O 0.1861 0.0458 -0.1880
C 0.5516 1.1310 -1.0389
C 0.4742 -1.1733 -0.6550
C 0.2857 2.3788 -0.2389
N -2.0551 0.0052 2.0722
F 0.4572 3.4474 -1.0555
H 0.4278 -3.2246 0.0163
O 1.0307 -1.3877 -1.7006
C -1.4794 -0.9249 1.6921
H -0.7129 2.4130 0.1927
SMILES: N#C/C=C\C(=O)OCC(F)F